# Computed heats of reaction (isolated molecules, 298.15 K, ±3 kJ/mol)

{"reaction": "CS(=O)C1CCC1F + hydrogen ([H][H]) -> CCC(CF)S(C)=O", "delta_h_kj_per_mol": -119.0, "gibbs_energy_of_reaction_kj_per_mol": -88.5}
{"reaction": "Cc1ccc([Si](C)(C)C)c(N(C)c2ncno2)c1 + chlorine (ClCl) -> Cc1ccc([Si](C)(C)C)c(N(CCl)c2ncno2)c1 + hydrogen chloride (Cl)", "delta_h_kj_per_mol": -125.7, "gibbs_energy_of_reaction_kj_per_mol": -121.8}
{"reaction": "CC(CCO)C(=O)O -> C=CC(C)C(=O)O + water (O)", "delta_h_kj_per_mol": 42.9, "gibbs_energy_of_reaction_kj_per_mol": -5.9}
{"reaction": "FC(F)(F)c1ccnc(Cl)n1 + chlorine (ClCl) -> FC(F)(F)c1nc(Cl)ncc1Cl + hydrogen chloride (Cl)", "delta_h_kj_per_mol": -97.6, "gibbs_energy_of_reaction_kj_per_mol": -95.1}
{"reaction": "C#CC1CC(=O)N(C(=O)OC)C1 + chlorine (ClCl) -> C#CC1CC(=O)N(C(=O)OCCl)C1 + hydrogen chloride (Cl)", "delta_h_kj_per_mol": -116.9, "gibbs_energy_of_reaction_kj_per_mol": -112.9}
{"reaction": "OCc1cccc2cc(F)[nH]c12 + methane (C) -> methanol (CO) + Cc1cccc2cc(F)[nH]c12", "delta_h_kj_per_mol": 29.0, "gibbs_energy_of_reaction_kj_per_mol": 17.9}
{"reaction": "C=CCCC1CC(O)(OCC)CS1 -> C=CCCC1CC(OCC)=CS1 + water (O)", "delta_h_kj_per_mol": 60.0, "gibbs_energy_of_reaction_kj_per_mol": 10.4}
{"reaction": "C=C(C)CC(=O)OO[N+](=O)[O-] + water (O) -> CC(C)(O)CC(=O)OO[N+](=O)[O-]", "delta_h_kj_per_mol": -64.5, "gibbs_energy_of_reaction_kj_per_mol": -13.4}
{"reaction": "NCc1nnoc1N + chlorine (ClCl) -> Nc1onnc1C(N)Cl + hydrogen chloride (Cl)", "delta_h_kj_per_mol": -135.1, "gibbs_energy_of_reaction_kj_per_mol": -133.7}
{"reaction": "CP(C)C1CCC2(S(C)(=O)=O)CCCCCC2C1 + chlorine (ClCl) -> CP(C)C1CCC2(S(=O)(=O)CCl)CCCCCC2C1 + hydrogen chloride (Cl)", "delta_h_kj_per_mol": -84.0, "gibbs_energy_of_reaction_kj_per_mol": -80.2}
{"reaction": "NCc1cncc(F)c1 + chlorine (ClCl) -> NC(Cl)c1cncc(F)c1 + hydrogen chloride (Cl)", "delta_h_kj_per_mol": -138.0, "gibbs_energy_of_reaction_kj_per_mol": -133.5}